Conformers of CC[C@H]1C[C@H](C)C[C@@H](OCc2cncc3nnoc23)C1 (calculated, isolated molecules, atoms numbered as in the SMILES, hydrogens last, ±0.4 kJ/mol)

conformer: shape, relative energy (kJ/mol)
1: C1-C2-C3-C4 172°; C7-C8-O9-C10 -170°; C8-O9-C10-C11 167°; O9-C10-C11-C12 -8°; C2 on C3 equatorial; C6 on C5 axial; O9 on C8 equatorial, 0.00
2: C1-C2-C3-C4 63°; C7-C8-O9-C10 -71°; C8-O9-C10-C11 -170°; O9-C10-C11-C12 4°; C2 on C3 equatorial; C6 on C5 axial; O9 on C8 equatorial, 0.08
3: C1-C2-C3-C4 173°; C7-C8-O9-C10 -171°; C8-O9-C10-C11 62°; O9-C10-C11-C12 -115°; C2 on C3 equatorial; C6 on C5 axial; O9 on C8 equatorial, 0.79
4: C1-C2-C3-C4 65°; C7-C8-O9-C10 -174°; C8-O9-C10-C11 57°; O9-C10-C11-C12 -124°; C2 on C3 equatorial; C6 on C5 axial; O9 on C8 equatorial, 1.07
5: C1-C2-C3-C4 65°; C7-C8-O9-C10 -174°; C8-O9-C10-C11 -95°; O9-C10-C11-C12 -35°; C2 on C3 equatorial; C6 on C5 axial; O9 on C8 equatorial, 2.78